# Vibrations (computed, gas phase, harmonic)

## C(=C/C=C/C1CCC1)/C=C/Oc1ccccc1, C16H18O

Vibrational wavenumbers, cm⁻¹: 16, 29, 34, 48, 71, 102, 119, 158, 175, 201, 228, 253, 295, 353, 371, 381, 420, 450, 486, 515, 542, 601, 624, 638, 684, 704, 768, 770, 789, 802, 833, 838, 859, 864, 911, 913, 936, 938, 950, 976, 982, 993, 1000, 1006, 1018, 1037, 1040, 1044, 1098, 1108, 1150, 1162, 1172, 1188, 1202, 1204, 1231, 1256, 1257, 1261, 1264, 1273, 1282, 1283, 1299, 1326, 1331, 1347, 1355, 1374, 1460, 1482, 1492, 1492, 1517, 1530, 1626, 1640, 1649, 1691, 1702, 3052, 3055, 3060, 3069, 3115, 3118, 3120, 3134, 3147, 3157, 3162, 3168, 3186, 3193, 3195, 3204, 3209, 3215
Zero-point energy: 777.7 kJ/mol
Entropy at 298.15 K (vibrations below 60 cm^-1 counted as 60): 542.0 J/(mol K)
Rotational constants (GHz): 1.600, 0.107, 0.105

## C(=C/C1CCC1)/C=C/C=C/c1ccccc1, C16H18

Vibrational wavenumbers, cm⁻¹: 18, 29, 35, 53, 84, 101, 164, 168, 193, 207, 281, 294, 332, 376, 390, 408, 497, 528, 533, 574, 626, 628, 675, 700, 754, 769, 792, 797, 844, 853, 855, 892, 913, 927, 937, 943, 954, 981, 986, 991, 1003, 1016, 1020, 1037, 1049, 1074, 1100, 1106, 1164, 1173, 1187, 1200, 1203, 1227, 1239, 1251, 1254, 1256, 1269, 1282, 1285, 1316, 1322, 1329, 1347, 1359, 1365, 1455, 1482, 1484, 1492, 1517, 1532, 1619, 1634, 1648, 1671, 1684, 3055, 3058, 3069, 3079, 3116, 3120, 3129, 3135, 3139, 3140, 3153, 3155, 3165, 3174, 3181, 3191, 3198, 3209
Zero-point energy: 766.8 kJ/mol
Entropy at 298.15 K (vibrations below 60 cm^-1 counted as 60): 522.2 J/(mol K)
Rotational constants (GHz): 1.685, 0.130, 0.123

## C(=C/C=C/C1CCC1)/C=C/c1ccccc1, C16H18

Vibrational wavenumbers, cm⁻¹: 16, 31, 33, 64, 97, 109, 146, 154, 179, 224, 264, 283, 360, 379, 390, 408, 469, 476, 537, 608, 626, 635, 682, 700, 752, 778, 793, 801, 850, 857, 861, 875, 913, 927, 938, 949, 957, 986, 989, 992, 1003, 1012, 1016, 1036, 1038, 1050, 1099, 1108, 1161, 1172, 1196, 1200, 1204, 1226, 1236, 1256, 1257, 1261, 1265, 1283, 1289, 1299, 1321, 1338, 1349, 1361, 1373, 1454, 1482, 1485, 1491, 1517, 1532, 1617, 1630, 1649, 1672, 1689, 3052, 3055, 3061, 3070, 3116, 3118, 3120, 3135, 3139, 3146, 3157, 3167, 3173, 3178, 3183, 3192, 3199, 3209
Zero-point energy: 766.7 kJ/mol
Entropy at 298.15 K (vibrations below 60 cm^-1 counted as 60): 522.4 J/(mol K)
Rotational constants (GHz): 1.295, 0.143, 0.131

## C(/C=C\c1ccco1)=C/C=C/c1ccccc1, C16H14O

Vibrational wavenumbers, cm⁻¹: 15, 20, 44, 52, 101, 102, 136, 174, 196, 248, 261, 323, 383, 401, 408, 479, 534, 548, 604, 608, 627, 676, 677, 699, 746, 756, 764, 777, 814, 828, 849, 860, 876, 880, 901, 926, 941, 961, 985, 986, 1002, 1013, 1015, 1017, 1037, 1050, 1100, 1106, 1149, 1173, 1186, 1200, 1224, 1238, 1242, 1276, 1296, 1317, 1332, 1344, 1362, 1403, 1430, 1458, 1483, 1525, 1535, 1581, 1622, 1633, 1648, 1658, 1672, 3139, 3153, 3166, 3173, 3178, 3183, 3189, 3192, 3199, 3209, 3224, 3258, 3269, 3291
Zero-point energy: 659.8 kJ/mol
Entropy at 298.15 K (vibrations below 60 cm^-1 counted as 60): 516.2 J/(mol K)
Rotational constants (GHz): 2.237, 0.123, 0.117

## C(=C/C=C\c1ccco1)/C=C\c1ccccc1, C16H14O

Vibrational wavenumbers, cm⁻¹: 24, 30, 34, 57, 86, 123, 143, 187, 212, 234, 285, 339, 404, 418, 445, 477, 535, 563, 604, 624, 637, 676, 704, 713, 744, 748, 780, 782, 796, 821, 828, 840, 863, 880, 901, 939, 941, 973, 988, 992, 999, 1005, 1016, 1023, 1035, 1050, 1100, 1105, 1117, 1172, 1184, 1200, 1214, 1228, 1242, 1259, 1286, 1319, 1329, 1357, 1382, 1428, 1435, 1466, 1481, 1522, 1535, 1579, 1617, 1629, 1650, 1659, 1668, 3149, 3166, 3173, 3174, 3179, 3182, 3190, 3192, 3200, 3208, 3221, 3258, 3269, 3292
Zero-point energy: 661.1 kJ/mol
Entropy at 298.15 K (vibrations below 60 cm^-1 counted as 60): 513.0 J/(mol K)
Rotational constants (GHz): 1.475, 0.144, 0.134

## C(/C=C\c1ccncc1)=C/C=C/c1ccco1, C15H13NO

Vibrational wavenumbers, cm⁻¹: 19, 35, 42, 57, 78, 128, 164, 174, 208, 232, 301, 324, 379, 390, 414, 465, 494, 567, 603, 612, 674, 678, 713, 748, 750, 772, 788, 805, 813, 821, 864, 874, 881, 892, 899, 948, 964, 983, 991, 1004, 1007, 1014, 1025, 1033, 1091, 1103, 1108, 1150, 1188, 1213, 1222, 1239, 1243, 1264, 1290, 1296, 1302, 1330, 1360, 1400, 1428, 1440, 1472, 1521, 1532, 1582, 1595, 1629, 1647, 1661, 1677, 3152, 3156, 3171, 3171, 3172, 3177, 3186, 3192, 3195, 3205, 3259, 3270, 3293
Zero-point energy: 629.3 kJ/mol
Entropy at 298.15 K (vibrations below 60 cm^-1 counted as 60): 512.8 J/(mol K)
Rotational constants (GHz): 2.139, 0.126, 0.121